## Calculated bonds broken and formed (isolated molecules, 298.15 K, bond dissociation enthalpies in kcal/mol, machine-learned potential, ±0.5 kcal/mol)

COC(CN)=NCF + hydrogen peroxide (OO) → OCF + COC(CN)=NO
Broken: C-N in COC(CN)=NCF 84.0, O-O in hydrogen peroxide (OO) 50.1
Formed: C-O in OCF 103.1, N-O in COC(CN)=NO 61.7
ΔH = 134.1 - 164.8 = -30.7 kcal/mol